Computed acidities (gas phase, 298.15 K, machine-learned potential, ±2 kJ/mol):

**C#CC1COOO1**

ion formed: atom | deprotonation enthalpy (kJ/mol)
- [C-]#CC1COOO1: C | 1521.5

**COC1CC(=O)N(CN)C1**

- COC1[CH-]C(=O)N(CN)C1: C | 1517.1
- COC1CC(=O)N(C[NH-])C1: N | 1589.0

**O=Cc1c[nH]cn1**

- O=Cc1c[n-]cn1: N | 1399.4

**COC(=O)C(N)C(=O)NCBr**

- COC(=O)C(N)C(=O)[N-]CBr: N | 1423.6
- COC(=O)[C-](N)C(=O)NCBr: C | 1426.6